Calculated effects of one substituent (isolated molecules, 298.15 K, ±2 kJ/mol)

Bond dissociation enthalpy:

{"substituent": "formyl", "molecule": "CN(C)c1c[nH]c2cc(C=O)ccc12", "product": "CN(C)C1=C[N]c2cc(C=O)ccc21 + [H]", "bond_dissociation_enthalpy_kj_per_mol": 337.0}
{"substituent": "trifluoromethyl", "molecule": "CN(C)c1c[nH]c2cc(C(F)(F)F)ccc12", "product": "CN(C)C1=C[N]c2cc(C(F)(F)F)ccc21 + [H]", "bond_dissociation_enthalpy_kj_per_mol": 338.3}
{"substituent": "amino", "molecule": "CN(C)c1c[nH]c2cc(N)ccc12", "product": "CN(C)C1=C[N]c2cc(N)ccc21 + [H]", "bond_dissociation_enthalpy_kj_per_mol": 330.1}
{"substituent": "carboxy", "molecule": "CN(C)c1c[nH]c2cc(C(=O)O)ccc12", "product": "CN(C)C1=C[N]c2cc(C(=O)O)ccc21 + [H]", "bond_dissociation_enthalpy_kj_per_mol": 339.0}
{"substituent": "acetoxy", "molecule": "CC(=O)Oc1ccc2c(N(C)C)c[nH]c2c1", "product": "CC(=O)Oc1ccc2c(c1)[N]C=C2N(C)C + [H]", "bond_dissociation_enthalpy_kj_per_mol": 335.4}
{"substituent": "isopropyl", "molecule": "CC(C)c1ccc2c(N(C)C)c[nH]c2c1", "product": "CC(C)c1ccc2c(c1)[N]C=C2N(C)C + [H]", "bond_dissociation_enthalpy_kj_per_mol": 334.5}
{"substituent": "acetamido", "molecule": "CC(=O)Nc1ccc2c(N(C)C)c[nH]c2c1", "product": "CC(=O)Nc1ccc2c(c1)[N]C=C2N(C)C + [H]", "bond_dissociation_enthalpy_kj_per_mol": 336.4}
{"substituent": "dimethylamino", "molecule": "CN(C)c1ccc2c(N(C)C)c[nH]c2c1", "product": "CN(C)C1=C[N]c2cc(N(C)C)ccc21 + [H]", "bond_dissociation_enthalpy_kj_per_mol": 328.8}
{"substituent": "H", "molecule": "CN(C)c1c[nH]c2ccccc12", "product": "CN(C)C1=C[N]c2ccccc21 + [H]", "bond_dissociation_enthalpy_kj_per_mol": 336.4}
{"substituent": "mercapto", "molecule": "CN(C)c1c[nH]c2cc(S)ccc12", "product": "CN(C)C1=C[N]c2cc(S)ccc21 + [H]", "bond_dissociation_enthalpy_kj_per_mol": 334.6}
{"substituent": "tert-butyl", "molecule": "CN(C)c1c[nH]c2cc(C(C)(C)C)ccc12", "product": "CN(C)C1=C[N]c2cc(C(C)(C)C)ccc21 + [H]", "bond_dissociation_enthalpy_kj_per_mol": 335.5}
{"substituent": "ethynyl", "molecule": "C#Cc1ccc2c(N(C)C)c[nH]c2c1", "product": "C#Cc1ccc2c(c1)[N]C=C2N(C)C + [H]", "bond_dissociation_enthalpy_kj_per_mol": 335.8}

Loss of carbon dioxide:

{"substituent": "cyanomethyl", "molecule": "CSC(NCC#N)C(=O)O", "product": "CSCNCC#N + O=C=O", "reaction_enthalpy_kj_per_mol": -34.5}
{"substituent": "aminomethyl", "molecule": "CSC(NCN)C(=O)O", "product": "CSCNCN + O=C=O", "reaction_enthalpy_kj_per_mol": -27.8}
{"substituent": "H", "molecule": "CSC(N)C(=O)O", "product": "CSCN + O=C=O", "reaction_enthalpy_kj_per_mol": -25.2}
{"substituent": "4-(trifluoromethyl)phenyl", "molecule": "CSC(Nc1ccc(C(F)(F)F)cc1)C(=O)O", "product": "CSCNc1ccc(C(F)(F)F)cc1 + O=C=O", "reaction_enthalpy_kj_per_mol": -29.1}
{"substituent": "2-thienyl", "molecule": "CSC(Nc1cccs1)C(=O)O", "product": "CSCNc1cccs1 + O=C=O", "reaction_enthalpy_kj_per_mol": -25.9}
{"substituent": "dimethylamino", "molecule": "CSC(NN(C)C)C(=O)O", "product": "CSCNN(C)C + O=C=O", "reaction_enthalpy_kj_per_mol": -28.7}

Loss of hydrogen from the alcohol:

{"substituent": "2-oxopropyl", "molecule": "CC(=O)CC(Cl)CO", "product": "CC(=O)CC(Cl)C=O + [H][H]", "reaction_enthalpy_kj_per_mol": 83.9}
{"substituent": "ethyl", "molecule": "CCC(Cl)CO", "product": "CCC(Cl)C=O + [H][H]", "reaction_enthalpy_kj_per_mol": 87.6}
{"substituent": "formyl", "molecule": "O=CC(Cl)CO", "product": "O=CC(Cl)C=O + [H][H]", "reaction_enthalpy_kj_per_mol": 99.0}
{"substituent": "fluoromethyl", "molecule": "OCC(Cl)CF", "product": "O=CC(Cl)CF + [H][H]", "reaction_enthalpy_kj_per_mol": 93.6}
{"substituent": "methyl", "molecule": "CC(Cl)CO", "product": "CC(Cl)C=O + [H][H]", "reaction_enthalpy_kj_per_mol": 87.6}
{"substituent": "4-cyanophenyl", "molecule": "N#Cc1ccc(C(Cl)CO)cc1", "product": "N#Cc1ccc(C(Cl)C=O)cc1 + [H][H]", "reaction_enthalpy_kj_per_mol": 91.3}
{"substituent": "propynyl", "molecule": "CC#CC(Cl)CO", "product": "CC#CC(Cl)C=O + [H][H]", "reaction_enthalpy_kj_per_mol": 92.2}
{"substituent": "acetamido", "molecule": "CC(=O)NC(Cl)CO", "product": "CC(=O)NC(Cl)C=O + [H][H]", "reaction_enthalpy_kj_per_mol": 90.8}
{"substituent": "cyano", "molecule": "N#CC(Cl)CO", "product": "N#CC(Cl)C=O + [H][H]", "reaction_enthalpy_kj_per_mol": 100.0}
{"substituent": "silyl", "molecule": "OCC([SiH3])Cl", "product": "O=CC([SiH3])Cl + [H][H]", "reaction_enthalpy_kj_per_mol": 80.5}
{"substituent": "allyl", "molecule": "C=CCC(Cl)CO", "product": "C=CCC(Cl)C=O + [H][H]", "reaction_enthalpy_kj_per_mol": 87.4}
{"substituent": "2-thienyl", "molecule": "OCC(Cl)c1cccs1", "product": "O=CC(Cl)c1cccs1 + [H][H]", "reaction_enthalpy_kj_per_mol": 91.1}